Computed geometry (gas phase, Å, at the energy minimum):

O=C(O)[C@@H]1CCN(S)C1, C5H9NO2S

18
O=C(O)[C@@H]1CCN(S)C1
O 1.070 -2.389 -0.431
C 0.259 -1.709 -1.001
O -0.718 -2.235 -1.771
C 0.143 -0.211 -0.937
C 1.348 0.477 -0.264
C 0.763 1.151 0.973
N -0.619 1.415 0.572
S -1.642 2.044 1.757
C -1.069 0.183 -0.067
H -0.610 -3.194 -1.732
H -0.010 0.156 -1.949
H 2.119 -0.246 -0.011
H 1.769 1.221 -0.936
H 0.788 0.469 1.834
H 1.256 2.079 1.250
H -1.605 1.035 2.662
H -1.263 -0.596 0.686
H -1.979 0.350 -0.634

Rotational constants (GHz): 3.054, 0.766, 0.678

O=[N+]([O-])c1ccc(/C=C\c2cccs2)cc1, C12H9NO2S

25
O=[N+]([O-])c1ccc(/C=C\c2cccs2)cc1
O 1.831 1.775 4.198
N 1.669 0.611 3.863
O 2.263 -0.342 4.346
C 0.690 0.337 2.804
C 0.484 -0.975 2.409
C -0.437 -1.224 1.402
C -1.139 -0.178 0.799
C -2.107 -0.454 -0.288
C -1.808 -0.485 -1.595
C -0.528 -0.262 -2.245
C -0.326 -0.335 -3.604
C 1.012 -0.076 -3.990
C 1.813 0.192 -2.917
S 0.951 0.130 -1.441
C -0.913 1.131 1.231
C 0.005 1.399 2.237
H 1.040 -1.769 2.881
H -0.606 -2.238 1.067
H -3.131 -0.648 0.007
H -2.612 -0.704 -2.289
H -1.124 -0.570 -4.293
H 1.364 -0.087 -5.010
H 2.864 0.424 -2.913
H -1.450 1.945 0.764
H 0.198 2.404 2.578

Rotational constants (GHz): 1.050, 0.265, 0.237

O=C1NC(=O)[C@@H](c2ccc(F)cc2)N1, C9H7FN2O2

21
O=C1NC(=O)[C@@H](c2ccc(F)cc2)N1
O -1.364 2.079 -3.125
C -0.517 1.553 -2.451
N 0.531 2.207 -1.790
C 1.316 1.358 -1.052
O 2.299 1.633 -0.416
C 0.672 -0.030 -1.189
C 0.171 -0.518 0.150
C 1.028 -1.244 0.973
C 0.616 -1.664 2.231
C -0.666 -1.346 2.644
F -1.075 -1.756 3.854
C -1.540 -0.623 1.854
C -1.110 -0.206 0.599
N -0.356 0.225 -2.172
H 0.686 3.196 -1.875
H 1.432 -0.714 -1.568
H 2.028 -1.477 0.633
H 1.265 -2.228 2.883
H -2.530 -0.395 2.218
H -1.781 0.365 -0.027
H -1.106 -0.413 -2.371

Rotational constants (GHz): 1.564, 0.396, 0.349

COCNC(=O)NCNC(C)=O, C6H13N3O3

25
COCNC(=O)NCNC(C)=O
C 1.707 2.454 -0.256
O 1.387 1.930 1.020
C 0.140 2.368 1.499
N -0.968 1.889 0.720
C -1.388 0.581 0.714
O -2.476 0.248 0.269
N -0.492 -0.309 1.247
C -0.804 -1.711 1.092
N -0.818 -2.163 -0.280
C 0.358 -2.247 -0.962
C 0.249 -2.554 -2.434
O 1.435 -2.100 -0.408
H 0.988 2.129 -1.010
H 1.728 3.547 -0.227
H 2.693 2.078 -0.510
H 0.090 1.995 2.521
H 0.088 3.459 1.501
H -1.645 2.539 0.364
H 0.485 -0.058 1.186
H -0.050 -2.277 1.631
H -1.785 -1.900 1.515
H -1.666 -2.009 -0.797
H 0.725 -1.751 -2.992
H -0.779 -2.669 -2.768
H 0.798 -3.470 -2.636

Rotational constants (GHz): 1.257, 0.604, 0.490

C=Cc1ccc(Cc2ccccc2)s1, C13H12S

26
C=Cc1ccc(Cc2ccccc2)s1
C -2.311 -3.664 -1.530
C -1.407 -3.785 -0.551
C -0.845 -2.699 0.233
C 0.106 -2.809 1.213
C 0.457 -1.560 1.793
C -0.230 -0.510 1.254
C -0.106 0.944 1.592
C 0.414 1.795 0.454
C -0.140 3.048 0.201
C 0.350 3.847 -0.829
C 1.400 3.397 -1.619
C 1.958 2.145 -1.374
C 1.467 1.351 -0.345
S -1.311 -1.049 0.023
H -2.671 -4.533 -2.059
H -2.707 -2.701 -1.823
H -1.033 -4.768 -0.290
H 0.537 -3.758 1.499
H 1.189 -1.437 2.578
H -1.070 1.339 1.917
H 0.570 1.023 2.446
H -0.963 3.399 0.809
H -0.094 4.815 -1.015
H 1.778 4.012 -2.423
H 2.771 1.785 -1.988
H 1.893 0.372 -0.167

Rotational constants (GHz): 1.359, 0.327, 0.305

C/C(=C/CF)c1ccccc1, C10H11F

22
C/C(=C/CF)c1ccccc1
C -2.534 0.342 -0.109
C -1.183 -0.120 -0.577
C -1.052 -0.800 -1.726
C 0.237 -1.262 -2.309
F 0.433 -2.623 -2.042
C -0.035 0.196 0.309
C 0.857 -0.803 0.708
C 1.925 -0.505 1.546
C 2.118 0.795 1.999
C 1.231 1.795 1.616
C 0.159 1.496 0.785
H -3.309 0.055 -0.815
H -2.765 -0.088 0.866
H -2.561 1.426 0.007
H -1.947 -1.030 -2.292
H 0.236 -1.158 -3.393
H 1.087 -0.726 -1.893
H 0.703 -1.817 0.364
H 2.603 -1.291 1.850
H 2.949 1.026 2.651
H 1.373 2.808 1.966
H -0.523 2.283 0.491

Rotational constants (GHz): 1.642, 0.819, 0.602